Reaction thermochemistry (computed, gas phase, 298.15 K, ±3 kJ/mol):

| reaction | heat of reaction (kJ/mol) |
| --- | --- |
| CC(=O)OCC(=O)CO + [H][H] (hydrogen) ⇌ CC(=O)OCC(O)CO | -79.5 |
| CC(=O)OCC(=O)CO + ClCl (chlorine) ⇌ CC(=O)OCC(=O)C(O)Cl + Cl (hydrogen chloride) | -132.1 |
| CC(=O)OCC(=O)COC(F)(F)F + CN (methylamine) ⇌ CN=C(COC(C)=O)COC(F)(F)F + O (water) | -7.9 |
| CC(=O)OCC(=O)COC(F)(F)F + C (methane) ⇌ CC(=O)COC(F)(F)F + COC(C)=O (methyl acetate) | 8.8 |
| CC(=O)OCC(=O)COS(C)(=O)=O + O (water) ⇌ CC(=O)O (acetic acid) + CS(=O)(=O)OCC(=O)CO | 3.6 |
| CC(=O)OCC(=O)COS(C)(=O)=O + ClCl (chlorine) ⇌ CC(=O)OCC(=O)C(Cl)OS(C)(=O)=O + Cl (hydrogen chloride) | -114.2 |
| CC(=O)OCC(=O)C[N+](=O)[O-] + C (methane) ⇌ CCOC(C)=O (ethyl acetate) + O=CC[N+](=O)[O-] | 34.0 |
| CC(=O)OCC(=O)C[N+](=O)[O-] + CO (methanol) ⇌ COC(O)(COC(C)=O)C[N+](=O)[O-] | -58.4 |
| CC(=O)OCC(=O)Cc1ccc(Cl)cc1 + [H][H] (hydrogen) ⇌ CC(=O)OCC(O)Cc1ccc(Cl)cc1 | -73.7 |
| CC(=O)OCC(=O)Cc1ccc(Cl)cc1 + C (methane) ⇌ CC(=O)COC(C)=O + Cc1ccc(Cl)cc1 | 7.8 |
| CC(C)(C)CC(=O)CBr + O (water) ⇌ CC(C)(C)CC(O)(O)CBr | -20.8 |
| CC(C)(C)CC(=O)CBr + CO (methanol) ⇌ COC(O)(CBr)CC(C)(C)C | -31.7 |